# Reaction thermochemistry, calculated (isolated molecules, 298.15 K, from a machine-learned potential, ±3 kJ/mol)

reaction: type | ΔH (kJ/mol) | Gibbs energy of reaction (kJ/mol)
CN(C=O)CS(C)=O + hydrogen peroxide, OO ⇌ CN(CS(C)=O)C(=O)O + water, O: oxidation of the C(=O)-H group with hydrogen peroxide | -340.8 | -337.4
CN(C=O)CS(C)=O + water, O ⇌ CNCS(C)=O + formic acid, O=CO: hydrolysis of the C(=O)-N bond | 34.3 | 26.4
CN(C=O)CS(C)=O + chlorine, ClCl ⇌ CN(C=O)C(Cl)S(C)=O + hydrogen chloride, Cl: chlorination of a saturated carbon | -106.9 | -106.9
CN(C=O)CS(C)=O + chlorine, ClCl ⇌ CN(C=O)CS(=O)CCl + hydrogen chloride, Cl: chlorination of a saturated carbon | -100.4 | -97.1